Distorted molecules: calculated positions (Å), displacements from the relaxed shape (Å), forces (eV/Å, ±0.009) and work on the way back, half of force times distance (eV); atoms in the order of the SMILES, hydrogens last

## CS(=O)(=O)[C@@H]1C=C1C=O

atom x y z dx dy dz Fx Fy Fz work
C1 1.789 0.098 -1.158 0.122 0.081 0.043 -5.321 -2.715 -1.212 0.461
S2 1.294 0.004 0.498 -0.059 -0.026 -0.037 7.558 2.944 2.948 0.316
O3 1.211 -1.347 0.900 0.013 -0.020 -0.075 -0.511 -1.626 0.343 0.000
O4 2.336 0.910 1.175 0.024 0.016 0.015 -3.251 -2.377 -1.442 0.069
C5 -0.224 0.703 0.727 0.018 -0.096 0.066 2.793 7.775 -0.935 0.379
C6 -1.221 0.164 1.683 -0.020 -0.047 0.030 0.088 0.053 -2.805 0.044
C7 -1.334 0.074 0.348 0.121 0.102 -0.055 -8.716 -6.657 1.184 0.899
C8 -2.324 -0.840 -0.666 -0.100 -0.144 -0.022 5.591 5.236 -0.678 0.649
O9 -1.991 -0.711 -1.814 -0.105 -0.037 -0.009 -0.667 -1.203 -0.410 -0.059
H10 2.602 -0.501 -1.448 -0.034 -0.041 -0.120 1.280 -0.359 0.302 0.033
H11 0.828 -0.454 -1.648 -0.055 0.093 0.051 2.072 1.249 0.460 -0.013
H12 1.733 1.088 -1.440 0.031 0.045 0.118 0.469 1.974 -0.809 -0.004
H13 -0.248 1.910 0.392 -0.036 0.045 -0.068 0.837 -2.825 1.198 0.119
H14 -1.495 0.091 2.703 -0.088 -0.012 0.003 -0.011 -0.064 0.436 -0.002
H15 -3.214 -1.224 -0.346 -0.091 0.007 -0.036 -2.210 -1.407 1.421 -0.070

Sum of the work: 2.821 eV. Energy above the relaxed shape: 3.014 eV

## Cc1ccc(C#CCOC(F)(F)F)cc1

atom x y z dx dy dz Fx Fy Fz work
C1 2.739 4.070 -0.052 -0.014 -0.002 0.010 0.946 1.894 -0.434 0.011
C2 1.961 2.850 -0.123 0.004 0.050 -0.021 -1.841 -3.032 0.867 0.089
C3 1.183 2.415 1.022 -0.012 0.017 0.027 1.086 -0.352 -2.942 0.049
C4 0.451 1.242 0.965 0.019 0.003 0.011 -0.841 -1.054 -0.421 0.012
C5 0.396 0.422 -0.193 -0.022 -0.027 0.005 1.739 1.867 -0.433 0.045
C6 -0.338 -0.779 -0.287 0.028 -0.033 -0.037 -0.646 -0.455 0.367 0.008
C7 -1.029 -1.774 -0.300 0.000 -0.020 -0.004 0.926 1.315 -0.091 0.013
C8 -1.799 -2.960 -0.399 0.016 0.012 -0.005 -0.851 -0.980 0.726 0.015
O9 -2.541 -3.115 0.860 -0.009 0.030 0.016 -0.252 -0.509 -0.437 0.010
C10 -3.332 -4.203 0.870 -0.027 0.034 -0.010 1.825 -1.533 1.750 0.059
F11 -2.576 -5.389 0.710 0.030 -0.022 -0.006 -0.956 1.616 0.224 0.033
F12 -4.232 -4.248 -0.068 0.014 -0.015 0.006 -0.697 0.223 -0.435 0.008
F13 -3.906 -4.289 2.090 -0.002 -0.004 0.036 0.339 0.168 -1.362 0.025
C14 1.200 0.859 -1.297 0.017 0.018 0.003 -1.433 -2.900 -0.745 0.039
C15 1.955 1.978 -1.273 0.014 -0.023 -0.027 -0.248 2.187 2.569 0.062
H16 2.152 4.949 -0.390 0.003 0.034 0.007 0.175 -0.415 0.171 0.006
H17 3.605 4.026 -0.732 -0.019 0.016 -0.020 -0.199 0.028 0.370 0.002
H18 3.086 4.311 0.965 -0.008 0.021 0.017 -0.093 -0.232 -0.387 0.005
H19 1.193 2.970 1.909 -0.007 -0.029 0.015 0.028 0.804 1.059 0.004
H20 -0.154 0.915 1.804 -0.001 -0.024 -0.007 0.176 0.168 0.092 0.002
H21 -2.535 -2.907 -1.185 -0.006 -0.006 0.029 -0.073 0.027 -0.406 0.006
H22 -1.166 -3.834 -0.526 0.002 0.000 0.030 0.003 -0.101 -0.070 0.001
H23 1.202 0.191 -2.213 0.022 -0.040 -0.021 0.020 0.989 1.182 0.032
H24 2.499 2.281 -2.110 -0.033 -0.009 -0.005 0.867 0.278 -1.215 0.013

Sum of the work: 0.549 eV. Energy above the relaxed shape: 0.560 eV